Computed tautomeric equilibria (gas phase, 298.15 K, ±0.02 eV):

{"tautomer_a": "C=C(O)OCOc1cccc(C(C)C)c1", "tautomer_b": "CC(=O)OCOc1cccc(C(C)C)c1", "delta_h_a_to_b_ev": -1.111, "delta_g_a_to_b_ev": -1.123}
{"tautomer_a": "CC(C)(C)N1CC(C(=O)O)C=C1O", "tautomer_b": "CC(C)(C)N1CC(C(=O)O)CC1=O", "delta_h_a_to_b_ev": -1.200, "delta_g_a_to_b_ev": -1.204}
{"tautomer_a": "CC(C)(C)N1CC(=C(O)O)CC1=O", "tautomer_b": "CC(C)(C)N1CC(C(=O)O)CC1=O", "delta_h_a_to_b_ev": -1.053, "delta_g_a_to_b_ev": -1.015}
{"tautomer_a": "CC(C)(C)N1CC(=C(O)O)C=C1O", "tautomer_b": "CC(C)(C)N1CC(C(=O)O)CC1=O", "delta_h_a_to_b_ev": -2.220, "delta_g_a_to_b_ev": -2.197}
{"tautomer_a": "N=CCc1ccc([N+](=O)[O-])cc1", "tautomer_b": "NC=Cc1ccc([N+](=O)[O-])cc1", "delta_h_a_to_b_ev": -0.113, "delta_g_a_to_b_ev": -0.108}
{"tautomer_a": "C=CC1CCC(C(=C)O)CC1N=C(C)O", "tautomer_b": "C=CC1CCC(C(C)=O)CC1NC(C)=O", "delta_h_a_to_b_ev": -1.185, "delta_g_a_to_b_ev": -1.220}
{"tautomer_a": "C=CC1CCC(=C(C)O)CC1N=C(C)O", "tautomer_b": "C=CC1CCC(C(C)=O)CC1NC(C)=O", "delta_h_a_to_b_ev": -1.120, "delta_g_a_to_b_ev": -1.093}
{"tautomer_a": "C=CC1CCC(C(C)=O)CC1N=C(C)O", "tautomer_b": "C=CC1CCC(C(C)=O)CC1NC(C)=O", "delta_h_a_to_b_ev": -0.582, "delta_g_a_to_b_ev": -0.637}
{"tautomer_a": "C=CC1CCC(=C(C)O)CC1NC(=C)O", "tautomer_b": "C=CC1CCC(C(C)=O)CC1NC(C)=O", "delta_h_a_to_b_ev": -1.698, "delta_g_a_to_b_ev": -1.703}
{"tautomer_a": "COC(O)=C1CCC(Cc2ccccc2)C1", "tautomer_b": "COC(=O)C1CCC(Cc2ccccc2)C1", "delta_h_a_to_b_ev": -1.150, "delta_g_a_to_b_ev": -1.141}
{"tautomer_a": "C=CC1CCC(=C(N)O)C1", "tautomer_b": "C=CC1CCC(C(N)=O)C1", "delta_h_a_to_b_ev": -0.944, "delta_g_a_to_b_ev": -0.962}
{"tautomer_a": "C=CC1CCC(C(=N)O)C1", "tautomer_b": "C=CC1CCC(C(N)=O)C1", "delta_h_a_to_b_ev": -0.502, "delta_g_a_to_b_ev": -0.542}
{"tautomer_a": "CCC=C(O)CS(C)(=O)=O", "tautomer_b": "CCCC(=O)CS(C)(=O)=O", "delta_h_a_to_b_ev": -0.331, "delta_g_a_to_b_ev": -0.330}
{"tautomer_a": "CCCC(O)=CS(C)(=O)=O", "tautomer_b": "CCCC(=O)CS(C)(=O)=O", "delta_h_a_to_b_ev": -0.171, "delta_g_a_to_b_ev": -0.189}
{"tautomer_a": "C=C(O)c1cncc(C(N)=O)c1", "tautomer_b": "CC(=O)c1cncc(C(N)=O)c1", "delta_h_a_to_b_ev": -0.503, "delta_g_a_to_b_ev": -0.522}
{"tautomer_a": "C=C(O)c1cncc(C(=N)O)c1", "tautomer_b": "CC(=O)c1cncc(C(N)=O)c1", "delta_h_a_to_b_ev": -1.002, "delta_g_a_to_b_ev": -1.035}
{"tautomer_a": "CC(=O)c1cncc(C(=N)O)c1", "tautomer_b": "CC(=O)c1cncc(C(N)=O)c1", "delta_h_a_to_b_ev": -0.499, "delta_g_a_to_b_ev": -0.516}
{"tautomer_a": "C=C(O)NC1CCC(O)C(=O)C1", "tautomer_b": "CC(=O)NC1CCC(=O)C(O)C1", "delta_h_a_to_b_ev": -1.075, "delta_g_a_to_b_ev": -1.116}
{"tautomer_a": "CC(=O)NC1CCC(O)C(=O)C1", "tautomer_b": "CC(=O)NC1CCC(=O)C(O)C1", "delta_h_a_to_b_ev": 0.004, "delta_g_a_to_b_ev": -0.006}
{"tautomer_a": "C=C(O)NC1CC=C(O)C(O)C1", "tautomer_b": "CC(=O)NC1CCC(=O)C(O)C1", "delta_h_a_to_b_ev": -1.582, "delta_g_a_to_b_ev": -1.617}
{"tautomer_a": "CC(O)=NC1CCC(O)C(=O)C1", "tautomer_b": "CC(=O)NC1CCC(=O)C(O)C1", "delta_h_a_to_b_ev": -0.716, "delta_g_a_to_b_ev": -0.729}
{"tautomer_a": "C=CC(C=C(O)O)OC(C)=N", "tautomer_b": "C=CC(CC(=O)O)OC(C)=N", "delta_h_a_to_b_ev": -0.632, "delta_g_a_to_b_ev": -0.682}
{"tautomer_a": "C=C(O)OCS(C)(=O)=O", "tautomer_b": "CC(=O)OCS(C)(=O)=O", "delta_h_a_to_b_ev": -1.054, "delta_g_a_to_b_ev": -1.098}
{"tautomer_a": "OC(=NCCl)c1cccc(F)c1", "tautomer_b": "O=C(NCCl)c1cccc(F)c1", "delta_h_a_to_b_ev": -0.503, "delta_g_a_to_b_ev": -0.515}